## Calculated bonds broken and formed (isolated molecules, 298.15 K, bond dissociation enthalpies in kJ/mol, ±2 kJ/mol)

CN(C=O)CC(N)=O + N → NN + CN(C=O)CC=O: ΔH 224.7 kJ/mol
  broken: N-C in CN(C=O)CC(N)=O 424.0, N-H in N 448.6
  formed: N-N in NN 273.5, C-H in CN(C=O)CC=O 374.4